Effects of one substituent (calculated, isolated molecules, 298.15 K, machine-learned potential, ±0.5 kcal/mol)

**Bond dissociation enthalpy**

substituent: molecule, product, bond dissociation enthalpy (kcal/mol)
- hydroxymethyl: CC(=O)Cc1ccc(CO)[nH]1, CC(=O)Cc1c[c]c(CO)[nH]1 + [H], 119.2
- H: CC(=O)Cc1ccc[nH]1, CC(=O)Cc1c[c]c[nH]1 + [H], 119.2
- carboxymethyl: CC(=O)Cc1ccc(CC(=O)O)[nH]1, CC(=O)Cc1c[c]c(CC(=O)O)[nH]1 + [H], 119.4
- methoxycarbonyl: COC(=O)c1ccc(CC(C)=O)[nH]1, COC(=O)c1[c]cc(CC(C)=O)[nH]1 + [H], 120.0
- methoxy: COc1ccc(CC(C)=O)[nH]1, COc1[c]cc(CC(C)=O)[nH]1 + [H], 120.1
- acetoxy: CC(=O)Cc1ccc(OC(C)=O)[nH]1, CC(=O)Cc1c[c]c(OC(C)=O)[nH]1 + [H], 120.8

**Deprotonation enthalpy**

substituent: molecule, product, deprotonation enthalpy (kcal/mol)
- methylsulfonyl: CS(=O)(=O)COC(=O)CC(N)=O, CS(=O)(=O)COC(=O)[CH-]C(N)=O, 329.9
- nitro: NC(=O)CC(=O)OC[N+](=O)[O-], NC(=O)[CH-]C(=O)OC[N+](=O)[O-], 331.2
- chloro: NC(=O)CC(=O)OCCl, NC(=O)[CH-]C(=O)OCCl, 335.3
- trifluoromethyl: NC(=O)CC(=O)OCC(F)(F)F, NC(=O)[CH-]C(=O)OCC(F)(F)F, 335.4
- hydroxy: NC(=O)CC(=O)OCO, NC(=O)[CH-]C(=O)OCO, 337.4
- chloromethyl: NC(=O)CC(=O)OCCCl, NC(=O)[CH-]C(=O)OCCCl, 338.1
- carboxy: NC(=O)CC(=O)OCC(=O)O, NC(=O)[CH-]C(=O)OCC(=O)O, 339.7
- hydroxymethyl: NC(=O)CC(=O)OCCO, NC(=O)[CH-]C(=O)OCCO, 340.1
- acetyl: CC(=O)COC(=O)CC(N)=O, CC(=O)COC(=O)[CH-]C(N)=O, 342.3
- benzyl: NC(=O)CC(=O)OCCc1ccccc1, NC(=O)[CH-]C(=O)OCCc1ccccc1, 343.4
- isopropyl: CC(C)COC(=O)CC(N)=O, CC(C)COC(=O)[CH-]C(N)=O, 343.9
- cyclopropyl: NC(=O)CC(=O)OCC1CC1, NC(=O)[CH-]C(=O)OCC1CC1, 344.2